# Enthalpies of isomers (computed, gas phase, 298.15 K, machine-learned potential, ±0.3 kcal/mol)

## C8H8N2O3

{"isomer": "O=[N+]([O-])C/C(=N/O)c1ccccc1", "relative_enthalpy_kcal_per_mol": 1.2}
{"isomer": "O=[N+]([O-])C/C(=N\\O)c1ccccc1", "relative_enthalpy_kcal_per_mol": 0.0}

## C10H19N3O2

{"isomer": "N[C@H]1C[C@@]2(NO)CCNC[C@H]2C[C@H]1C=O", "relative_enthalpy_kcal_per_mol": 7.6}
{"isomer": "N[C@H]1C[C@]2(NO)CCNC[C@H]2C[C@H]1C=O", "relative_enthalpy_kcal_per_mol": 0.0}
{"isomer": "N[C@H]1C[C@]2(NO)CCNC[C@@H]2C[C@H]1C=O", "relative_enthalpy_kcal_per_mol": 0.8}
{"isomer": "N[C@H]1C[C@]2(NO)CCNC[C@@H]2C[C@@H]1C=O", "relative_enthalpy_kcal_per_mol": 4.8}

## C15H9N9

{"isomer": "C(=C\\n1nc2nccnc2n1)/c1ccc2cc3n[nH]nc3nc2c1", "relative_enthalpy_kcal_per_mol": 0.0}
{"isomer": "C(=C/n1nc2nccnc2n1)/c1ccc2cc3n[nH]nc3nc2c1", "relative_enthalpy_kcal_per_mol": 5.4}

## C11H11NO4

{"isomer": "Nc1ccc(CC(=O)/C=C(\\O)C(=O)O)cc1", "relative_enthalpy_kcal_per_mol": 0.0}
{"isomer": "Nc1ccc(CC(=O)/C=C(/O)C(=O)O)cc1", "relative_enthalpy_kcal_per_mol": 0.6}

## C7H10N2O3

{"isomer": "C#CCC/C(=N\\C[N+](=O)[O-])OC", "relative_enthalpy_kcal_per_mol": 0.0}
{"isomer": "C#CCC/C(=N/C[N+](=O)[O-])OC", "relative_enthalpy_kcal_per_mol": 3.6}

## C18H16N2S2

{"isomer": "C(#C[C@]12CCS[C@H]1Cc1ccccc12)n1cnc2c1CCS2", "relative_enthalpy_kcal_per_mol": 0.0}
{"isomer": "C(#C[C@]12CCS[C@@H]1Cc1ccccc12)n1cnc2c1CCS2", "relative_enthalpy_kcal_per_mol": 10.8}